Reaction enthalpies from bond strengths (computed, isolated molecules, 298.15 K, bond dissociation enthalpies in kcal/mol, ±0.5 kcal/mol)

NC(=O)c1ccncc1N + OO (hydrogen peroxide) → Nc1cnccc1O + NC(=O)O
Broken: C-C in NC(=O)c1ccncc1N 103.1, O-O in OO (hydrogen peroxide) 50.1
Formed: C-O in Nc1cnccc1O 113.0, C-O in NC(=O)O 109.2
ΔH = 153.2 - 222.2 = -69.0 kcal/mol